**Bond lengths and angles (calculated, isolated molecules, atoms numbered as in the SMILES, hydrogens last)**

**N#C[C@@H]1C[C@@H]1/C=C/C1CC1**

{"bond": "N1#C2", "length_angstrom": 1.158}
{"bond": "C2-C3", "length_angstrom": 1.438}
{"bond": "C3-C4", "length_angstrom": 1.508}
{"bond": "C4-C5", "length_angstrom": 1.499}
{"bond": "C5-C6", "length_angstrom": 1.473}
{"bond": "C6=C7", "length_angstrom": 1.334}
{"bond": "C7-C8", "length_angstrom": 1.479}
{"bond": "C8-C9", "length_angstrom": 1.510}
{"bond": "C9-C10", "length_angstrom": 1.503}
{"bond": "C5-C3", "length_angstrom": 1.525}
{"bond": "C10-C8", "length_angstrom": 1.499}

{"angle": "N1-C2-C3", "value_degrees": 178.8}
{"angle": "C2-C3-C4", "value_degrees": 118.8}
{"angle": "C2-C3-C5", "value_degrees": 118.4}
{"angle": "C4-C3-C5", "value_degrees": 59.2}
{"angle": "C3-C4-C5", "value_degrees": 61.0}
{"angle": "C4-C5-C6", "value_degrees": 119.8}
{"angle": "C4-C5-C3", "value_degrees": 59.8}
{"angle": "C6-C5-C3", "value_degrees": 119.4}
{"angle": "C5-C6-C7", "value_degrees": 123.6}
{"angle": "C6-C7-C8", "value_degrees": 125.0}
{"angle": "C7-C8-C9", "value_degrees": 119.2}
{"angle": "C7-C8-C10", "value_degrees": 121.5}
{"angle": "C9-C8-C10", "value_degrees": 59.9}
{"angle": "C8-C9-C10", "value_degrees": 59.7}

**N#C[C@@H]1C[C@H]1/C=C/C1CC1**

{"bond": "N1#C2", "length_angstrom": 1.158}
{"bond": "C2-C3", "length_angstrom": 1.437}
{"bond": "C3-C4", "length_angstrom": 1.513}
{"bond": "C4-C5", "length_angstrom": 1.492}
{"bond": "C5-C6", "length_angstrom": 1.480}
{"bond": "C6=C7", "length_angstrom": 1.335}
{"bond": "C7-C8", "length_angstrom": 1.470}
{"bond": "C8-C9", "length_angstrom": 1.509}
{"bond": "C9-C10", "length_angstrom": 1.497}
{"bond": "C5-C3", "length_angstrom": 1.521}
{"bond": "C10-C8", "length_angstrom": 1.510}

{"angle": "N1-C2-C3", "value_degrees": 179.0}
{"angle": "C2-C3-C4", "value_degrees": 118.9}
{"angle": "C2-C3-C5", "value_degrees": 118.8}
{"angle": "C4-C3-C5", "value_degrees": 58.9}
{"angle": "C3-C4-C5", "value_degrees": 60.8}
{"angle": "C4-C5-C6", "value_degrees": 121.9}
{"angle": "C4-C5-C3", "value_degrees": 60.3}
{"angle": "C6-C5-C3", "value_degrees": 118.5}
{"angle": "C5-C6-C7", "value_degrees": 124.8}
{"angle": "C6-C7-C8", "value_degrees": 124.5}
{"angle": "C7-C8-C9", "value_degrees": 118.8}
{"angle": "C7-C8-C10", "value_degrees": 118.9}
{"angle": "C9-C8-C10", "value_degrees": 59.4}
{"angle": "C8-C9-C10", "value_degrees": 60.3}

**N#C[C@@H]1C[C@H]1/C=C\C1CC1**

{"bond": "N1#C2", "length_angstrom": 1.158}
{"bond": "C2-C3", "length_angstrom": 1.438}
{"bond": "C3-C4", "length_angstrom": 1.511}
{"bond": "C4-C5", "length_angstrom": 1.496}
{"bond": "C5-C6", "length_angstrom": 1.487}
{"bond": "C6=C7", "length_angstrom": 1.337}
{"bond": "C7-C8", "length_angstrom": 1.470}
{"bond": "C8-C9", "length_angstrom": 1.513}
{"bond": "C9-C10", "length_angstrom": 1.495}
{"bond": "C5-C3", "length_angstrom": 1.516}
{"bond": "C10-C8", "length_angstrom": 1.510}

{"angle": "N1-C2-C3", "value_degrees": 178.9}
{"angle": "C2-C3-C4", "value_degrees": 119.0}
{"angle": "C2-C3-C5", "value_degrees": 118.6}
{"angle": "C4-C3-C5", "value_degrees": 59.2}
{"angle": "C3-C4-C5", "value_degrees": 60.6}
{"angle": "C4-C5-C6", "value_degrees": 119.7}
{"angle": "C4-C5-C3", "value_degrees": 60.2}
{"angle": "C6-C5-C3", "value_degrees": 118.8}
{"angle": "C5-C6-C7", "value_degrees": 124.5}
{"angle": "C6-C7-C8", "value_degrees": 126.1}
{"angle": "C7-C8-C9", "value_degrees": 118.4}
{"angle": "C7-C8-C10", "value_degrees": 118.3}
{"angle": "C9-C8-C10", "value_degrees": 59.3}
{"angle": "C8-C9-C10", "value_degrees": 60.3}